Relaxed molecules: computed positions (Å); atoms in the order of the SMILES, hydrogens last

O=[N+]([O-])c1ccc(C/N=C/c2ccccc2)cc1

N9=C10 E: C8 and C11 on opposite sides

atom	x (Å)	y (Å)	z (Å)
O1	-2.227	0.793	5.494
N2	-3.073	0.397	4.705
O3	-4.260	0.265	4.968
C4	-2.635	0.059	3.347
C5	-1.297	0.200	3.020
C6	-0.888	-0.119	1.730
C7	-1.808	-0.572	0.788
C8	-1.401	-0.917	-0.624
N9	0.022	-0.780	-0.839
C10	0.390	-0.042	-1.807
C11	1.801	0.170	-2.151
C12	2.120	1.008	-3.218
C13	3.448	1.224	-3.570
C14	4.462	0.600	-2.855
C15	4.149	-0.239	-1.787
C16	2.826	-0.455	-1.435
C17	-3.150	-0.705	1.152
C18	-3.576	-0.391	2.432
H19	-0.600	0.552	3.763
H20	0.150	-0.022	1.451
H21	-1.984	-0.304	-1.324
H22	-1.665	-1.961	-0.809
H23	-0.341	0.476	-2.441
H24	1.325	1.491	-3.772
H25	3.689	1.876	-4.398
H26	5.495	0.763	-3.129
H27	4.939	-0.725	-1.233
H28	2.565	-1.106	-0.612
H29	-3.869	-1.057	0.424
H30	-4.608	-0.486	2.730

CC(=O)N/C=C\[C@H]1C[C@H]1[N+](=O)[O-]

C5=C6 Z: N4 and C7 on the same side

atom	x (Å)	y (Å)	z (Å)
C1	1.716	-1.331	2.579
C2	1.979	-0.162	1.668
O3	3.046	0.409	1.602
N4	0.887	0.238	0.926
C5	0.977	1.227	-0.042
C6	-0.031	1.605	-0.835
C7	-1.412	1.069	-0.735
C8	-2.182	0.708	-1.969
C9	-1.745	-0.382	-1.053
N10	-0.644	-1.259	-1.458
O11	-0.419	-2.206	-0.709
O12	-0.011	-0.993	-2.462
H13	1.006	-2.033	2.145
H14	2.657	-1.833	2.779
H15	1.311	-0.962	3.521
H16	0.058	-0.329	0.971
H17	1.961	1.666	-0.113
H18	0.162	2.366	-1.575
H19	-2.002	1.442	0.095
H20	-1.640	0.770	-2.899
H21	-3.241	0.911	-2.010
H22	-2.438	-0.918	-0.426

C#CC[C@](O)(Cc1ccc(F)cc1)OC

atom	x (Å)	y (Å)	z (Å)
C1	-0.481	0.886	3.988
C2	-0.360	1.041	2.799
C3	-0.211	1.139	1.350
C4	-1.101	0.121	0.631
O5	-0.900	-1.172	1.137
C6	-0.806	0.057	-0.871
C7	0.641	-0.155	-1.220
C8	1.257	-1.393	-1.020
C9	2.599	-1.582	-1.322
C10	3.320	-0.517	-1.833
F11	4.620	-0.694	-2.128
C12	2.748	0.721	-2.051
C13	1.403	0.889	-1.741
O14	-2.416	0.567	0.873
C15	-3.447	-0.238	0.327
H16	-0.587	0.781	5.039
H17	0.827	0.950	1.080
H18	-0.480	2.139	1.010
H19	-0.924	-1.106	2.099
H20	-1.161	0.990	-1.311
H21	-1.407	-0.755	-1.282
H22	0.681	-2.211	-0.609
H23	3.086	-2.534	-1.171
H24	3.344	1.526	-2.456
H25	0.940	1.853	-1.909
H26	-3.540	-0.094	-0.751
H27	-3.279	-1.294	0.539
H28	-4.367	0.084	0.803

CC(=O)C[C@H]1O[C@@H]1C#N

atom	x (Å)	y (Å)	z (Å)
C1	-0.633	-1.576	-1.698
C2	-1.014	-0.411	-0.833
O3	-1.460	0.623	-1.281
C4	-0.782	-0.558	0.663
C5	0.461	0.178	1.093
O6	1.534	0.229	0.150
C7	0.867	1.450	0.486
C8	1.644	2.391	1.268
N9	2.248	3.148	1.900
H10	-1.191	-2.462	-1.395
H11	-0.829	-1.348	-2.742
H12	0.425	-1.790	-1.552
H13	-1.640	-0.143	1.193
H14	-0.677	-1.608	0.936
H15	0.786	0.000	2.112
H16	0.261	1.880	-0.300

COCC(O)(O)Cc1ccc(N)cc1

atom	x (Å)	y (Å)	z (Å)
C1	3.387	3.388	1.347
O2	2.145	2.743	1.198
C3	2.266	1.534	0.487
C4	0.888	0.899	0.400
O5	0.267	0.922	1.658
O6	0.165	1.659	-0.535
C7	0.991	-0.566	-0.028
C8	-0.347	-1.171	-0.348
C9	-1.210	-1.597	0.665
C10	-2.458	-2.123	0.370
C11	-2.888	-2.239	-0.955
N12	-4.119	-2.826	-1.253
C13	-2.034	-1.816	-1.972
C14	-0.784	-1.289	-1.666
H15	3.218	4.287	1.933
H16	3.803	3.666	0.374
H17	4.104	2.746	1.867
H18	2.945	0.853	1.014
H19	2.647	1.713	-0.523
H20	0.392	1.817	1.995
H21	-0.696	1.238	-0.628
H22	1.633	-0.610	-0.910
H23	1.480	-1.115	0.775
H24	-0.901	-1.501	1.697
H25	-3.107	-2.452	1.171
H26	-4.802	-2.746	-0.517
H27	-4.507	-2.544	-2.139
H28	-2.345	-1.905	-3.005
H29	-0.135	-0.965	-2.470

C=C[C@H](CO)O/C=C/c1ccc(N)cc1

C3 [C@H]: H19, C4, O6 anticlockwise seen from C2
C7=C8 E: O6 and C9 on opposite sides

atom	x (Å)	y (Å)	z (Å)
C1	2.693	0.382	2.536
C2	2.736	0.993	1.355
C3	2.913	0.270	0.054
C4	4.349	0.365	-0.433
O5	4.529	-0.308	-1.658
O6	2.143	0.867	-0.989
C7	0.796	0.668	-0.980
C8	0.077	-0.033	-0.096
C9	-1.380	-0.193	-0.174
C10	-2.212	0.677	-0.888
C11	-3.582	0.476	-0.948
C12	-4.176	-0.600	-0.286
N13	-5.566	-0.761	-0.294
C14	-3.360	-1.461	0.447
C15	-1.989	-1.254	0.499
H16	2.620	0.939	3.457
H17	2.728	-0.698	2.609
H18	2.691	2.074	1.287
H19	2.640	-0.785	0.148
H20	4.626	1.421	-0.513
H21	5.002	-0.109	0.296
H22	3.868	0.040	-2.263
H23	0.345	1.162	-1.828
H24	0.566	-0.531	0.730
H25	-1.792	1.538	-1.389
H26	-4.203	1.171	-1.498
H27	-6.017	-0.379	-1.109
H28	-5.869	-1.707	-0.125
H29	-3.802	-2.291	0.982
H30	-1.374	-1.939	1.069

CC(C)(C)/C=N\C(=O)Cc1ccc(F)cc1

C5=N6 Z: C2 and C7 on the same side

atom	x (Å)	y (Å)	z (Å)
C1	0.469	1.089	1.771
C2	-0.282	-0.232	1.857
C3	-0.494	-0.614	3.324
C4	-1.643	-0.107	1.161
C5	0.426	-1.396	1.204
N6	1.473	-1.454	0.495
C7	2.353	-0.445	0.128
O8	3.256	-0.065	0.837
C9	2.246	-0.027	-1.335
C10	0.849	0.136	-1.868
C11	0.092	-0.973	-2.248
C12	-1.207	-0.828	-2.721
C13	-1.739	0.446	-2.812
F14	-2.993	0.594	-3.268
C15	-1.019	1.571	-2.454
C16	0.279	1.403	-1.982
H17	-0.126	1.865	2.254
H18	1.438	1.035	2.264
H19	0.623	1.396	0.737
H20	-1.041	-1.553	3.413
H21	0.458	-0.718	3.843
H22	-1.075	0.162	3.824
H23	-1.523	0.182	0.116
H24	-2.241	0.653	1.664
H25	-2.194	-1.048	1.198
H26	-0.080	-2.351	1.368
H27	2.816	0.896	-1.430
H28	2.774	-0.796	-1.904
H29	0.521	-1.962	-2.168
H30	-1.800	-1.679	-3.020
H31	-1.468	2.549	-2.548
H32	0.856	2.274	-1.702